## Geometry of NC#[N+][O-], CH2N2O, computed (gas phase, Å, at the energy minimum)

Rotational constants (GHz): 205.941, 4.173, 4.111

6
CH2N2O
N -0.1486 0.6616 -0.8877
C -0.1815 -0.0316 0.2869
N 0.2884 -0.5500 1.2209
O 0.6370 -1.1404 2.2260
H -1.0658 0.8106 -1.2758
H 0.4705 0.2498 -1.5703